Calculated conformers (isolated molecules, atoms numbered as in the SMILES, hydrogens last, ±0.4 kJ/mol):

C=C[C@H]1C[C@H](C(C)=O)[C@H]([Si](C)(C)C)CCCN1CO

conformer	shape	relative energy (kJ/mol)
1	C1-C2-C3-C4 -105°; C4-C5-C6-C7 157°; C5-C9-Si10-C11 -49°; C16-N17-C18-O19 71°; N17-C18-O19-H48 54°	0.00
2	C1-C2-C3-C4 104°; C4-C5-C6-C7 91°; C5-C9-Si10-C11 -78°; C16-N17-C18-O19 -70°; N17-C18-O19-H48 71°	1.45
3	C1-C2-C3-C4 -7°; C4-C5-C6-C7 154°; C5-C9-Si10-C11 -62°; C16-N17-C18-O19 -61°; N17-C18-O19-H48 -76°	5.47
4	C1-C2-C3-C4 -108°; C4-C5-C6-C7 -58°; C5-C9-Si10-C11 165°; C16-N17-C18-O19 69°; N17-C18-O19-H48 55°	8.35

C=C[C@H]1C[C@H](C(C)=O)[C@@H]([Si](C)(C)C)CCCN1CO

conformer	shape	relative energy (kJ/mol)
1	C1-C2-C3-C4 114°; C4-C5-C6-C7 -98°; C5-C9-Si10-C11 -170°; C16-N17-C18-O19 60°; N17-C18-O19-H48 63°	0.00
2	C1-C2-C3-C4 -118°; C4-C5-C6-C7 -100°; C5-C9-Si10-C11 -46°; C16-N17-C18-O19 65°; N17-C18-O19-H48 64°	6.32
3	C1-C2-C3-C4 111°; C4-C5-C6-C7 -64°; C5-C9-Si10-C11 42°; C16-N17-C18-O19 60°; N17-C18-O19-H48 61°	6.45
4	C1-C2-C3-C4 -142°; C4-C5-C6-C7 88°; C5-C9-Si10-C11 -65°; C16-N17-C18-O19 145°; N17-C18-O19-H48 -48°	11.69

C=C[C@H]1C[C@@H](C(C)=O)[C@@H]([Si](C)(C)C)CCCN1CO

conformer	shape	relative energy (kJ/mol)
1	C1-C2-C3-C4 111°; C4-C5-C6-C7 -179°; C5-C9-Si10-C11 -152°; C16-N17-C18-O19 59°; N17-C18-O19-H48 61°	0.00
2	C1-C2-C3-C4 -3°; C4-C5-C6-C7 -162°; C5-C9-Si10-C11 40°; C16-N17-C18-O19 69°; N17-C18-O19-H48 -71°	2.13
3	C1-C2-C3-C4 -2°; C4-C5-C6-C7 -155°; C5-C9-Si10-C11 161°; C16-N17-C18-O19 -73°; N17-C18-O19-H48 -49°	3.60
4	C1-C2-C3-C4 -128°; C4-C5-C6-C7 -159°; C5-C9-Si10-C11 -74°; C16-N17-C18-O19 138°; N17-C18-O19-H48 -41°	5.55
5	C1-C2-C3-C4 120°; C4-C5-C6-C7 179°; C5-C9-Si10-C11 -148°; C16-N17-C18-O19 -71°; N17-C18-O19-H48 -52°	5.97

C(=C/[C@]12CCN[C@H]1CCCO2)/c1ccc2c(c1)NCCCC2

conformer	shape	relative energy (kJ/mol)
1	C1-C2-C3-C4 -103°; C2-C1-C12-C13 -144°; C2 on C3 axial; C4 on C3 equatorial; N6 on C7 axial	0.00
2	C1-C2-C3-C4 88°; C2-C1-C12-C13 -70°; C2 on C3 axial; C4 on C3 equatorial; N6 on C7 axial	4.66
3	C1-C2-C3-C4 -106°; C2-C1-C12-C13 -142°; C2 on C3 axial; C4 on C3 equatorial; N6 on C7 axial	5.31
4	C1-C2-C3-C4 -52°; C2-C1-C12-C13 149°; C2 on C3 axial; C4 on C3 equatorial; N6 on C7 axial	5.39

C(=C/[C@]12CCN[C@@H]1CCCO2)/c1ccc2c(c1)NCCCC2

conformer	shape	relative energy (kJ/mol)
1	C1-C2-C3-C4 -63°; C2-C1-C12-C13 160°; C2 on C3 axial; C4 on C3 equatorial; N6 on C7 equatorial	0.00
2	C1-C2-C3-C4 -96°; C2-C1-C12-C13 -153°; C2 on C3 axial; C4 on C3 equatorial; N6 on C7 equatorial	1.48
3	C1-C2-C3-C4 -95°; C2-C1-C12-C13 -152°; C2 on C3 axial; C4 on C3 equatorial; N6 on C7 equatorial	13.86
4	C1-C2-C3-C4 -98°; C2-C1-C12-C13 35°; C2 on C3 axial; C4 on C3 equatorial; N6 on C7 equatorial	16.49

C(=C\[C@]12CCN[C@@H]1CCCO2)/c1ccc2c(c1)NCCCC2

conformer	shape	relative energy (kJ/mol)
1	C1-C2-C3-C4 -99°; C2-C1-C12-C13 6°; C2 on C3 axial; C4 on C3 equatorial; N6 on C7 equatorial	0.00
2	C1-C2-C3-C4 -97°; C2-C1-C12-C13 -169°; C2 on C3 axial; C4 on C3 equatorial; N6 on C7 equatorial	0.20
3	C1-C2-C3-C4 87°; C2-C1-C12-C13 -1°; C2 on C3 axial; C4 on C3 equatorial; N6 on C7 equatorial	2.55
4	C1-C2-C3-C4 9°; C2-C1-C12-C13 -18°; C2 on C3 axial; C4 on C3 equatorial; N6 on C7 equatorial	6.71
5	C1-C2-C3-C4 -116°; C2-C1-C12-C13 -165°	7.31